# Computed isomers of C9H16O2 (gas phase, 298.15 K, from a machine-learned potential, ±0.2 kcal/mol)

isomer,relative enthalpy (kcal/mol)
OC(O)[C@H]1CC[C@@H]2CCC[C@H]21,9.1
OC(O)[C@H]1CC[C@H]2CCC[C@H]21,0.2
OC(O)[C@H]1CC[C@@H]2CCC[C@@H]21,0.0
OC(O)[C@H]1CC[C@H]2CCC[C@@H]21,7.3